Reaction enthalpies from bond strengths (calculated, isolated molecules, 298.15 K, bond dissociation enthalpies in kJ/mol, from a machine-learned potential, ±2 kJ/mol)

Cc1cccnc1S + BrBr → CBr + Sc1ncccc1Br: ΔH -3.0 kJ/mol
  broken: C-C in Cc1cccnc1S 440.9, Br-Br in BrBr 192.5
  formed: C-Br in CBr 293.5, C-Br in Sc1ncccc1Br 342.9